Computed reaction thermochemistry (isolated molecules, 298.15 K, machine-learned potential, ±0.7 kcal/mol):

{"reaction": "COC(C)(C)CC(F)(F)F + chlorine, ClCl ⇌ COC(C)(CCl)CC(F)(F)F + hydrogen chloride, Cl", "heat_of_reaction_kcal_per_mol": -27.8}